## Bond dissociation enthalpy by substituent (calculated, gas phase, 298.15 K, ±2 kJ/mol)

{"substituent": "methylsulfonyl", "molecule": "CC(CCS(C)(=O)=O)OS(=O)(=O)O", "product": "[CH2]C(C)OS(=O)(=O)O + [CH2]S(C)(=O)=O", "bond_dissociation_enthalpy_kj_per_mol": 418}
{"substituent": "methoxy", "molecule": "COCCC(C)OS(=O)(=O)O", "product": "[CH2]OC + [CH2]C(C)OS(=O)(=O)O", "bond_dissociation_enthalpy_kj_per_mol": 389}
{"substituent": "acetyl", "molecule": "CC(=O)CCC(C)OS(=O)(=O)O", "product": "[CH2]C(C)=O + [CH2]C(C)OS(=O)(=O)O", "bond_dissociation_enthalpy_kj_per_mol": 380}
{"substituent": "hydroxy", "molecule": "CC(CCO)OS(=O)(=O)O", "product": "[CH2]C(C)OS(=O)(=O)O + [CH2]O", "bond_dissociation_enthalpy_kj_per_mol": 388}
{"substituent": "H", "molecule": "CCC(C)OS(=O)(=O)O", "product": "[CH3] + [CH2]C(C)OS(=O)(=O)O", "bond_dissociation_enthalpy_kj_per_mol": 383}
{"substituent": "vinyl", "molecule": "C=CCCC(C)OS(=O)(=O)O", "product": "[CH2]C=C + [CH2]C(C)OS(=O)(=O)O", "bond_dissociation_enthalpy_kj_per_mol": 320}
{"substituent": "carboxy", "molecule": "CC(CCC(=O)O)OS(=O)(=O)O", "product": "[CH2]C(C)OS(=O)(=O)O + [CH2]C(=O)O", "bond_dissociation_enthalpy_kj_per_mol": 390}
{"substituent": "nitro", "molecule": "CC(CC[N+](=O)[O-])OS(=O)(=O)O", "product": "[CH2]C(C)OS(=O)(=O)O + [CH2][N+](=O)[O-]", "bond_dissociation_enthalpy_kj_per_mol": 395}

{"substituent": "carboxy", "molecule": "CCCC(C)(C)C(=O)O", "product": "[CH2]CC + C[C](C)C(=O)O", "bond_dissociation_enthalpy_kj_per_mol": 330}
{"substituent": "tert-butyl", "molecule": "CCCC(C)(C)C(C)(C)C", "product": "[CH2]CC + C[C](C)C(C)(C)C", "bond_dissociation_enthalpy_kj_per_mol": 344}
{"substituent": "mercapto", "molecule": "CCCC(C)(C)S", "product": "[CH2]CC + C[C](C)S", "bond_dissociation_enthalpy_kj_per_mol": 344}
{"substituent": "ethyl", "molecule": "CCCC(C)(C)CC", "product": "[CH2]CC + CC[C](C)C", "bond_dissociation_enthalpy_kj_per_mol": 357}
{"substituent": "methylthio", "molecule": "CCCC(C)(C)SC", "product": "[CH2]CC + CS[C](C)C", "bond_dissociation_enthalpy_kj_per_mol": 341}
{"substituent": "acetyl", "molecule": "CCCC(C)(C)C(C)=O", "product": "[CH2]CC + C[C](C)C(C)=O", "bond_dissociation_enthalpy_kj_per_mol": 321}
{"substituent": "methoxy", "molecule": "CCCC(C)(C)OC", "product": "[CH2]CC + CO[C](C)C", "bond_dissociation_enthalpy_kj_per_mol": 353}
{"substituent": "dimethylamino", "molecule": "CCCC(C)(C)N(C)C", "product": "[CH2]CC + C[C](C)N(C)C", "bond_dissociation_enthalpy_kj_per_mol": 332}
{"substituent": "methyl", "molecule": "CCCC(C)(C)C", "product": "[CH2]CC + C[C](C)C", "bond_dissociation_enthalpy_kj_per_mol": 358}
{"substituent": "ethynyl", "molecule": "C#CC(C)(C)CCC", "product": "C#C[C](C)C + [CH2]CC", "bond_dissociation_enthalpy_kj_per_mol": 317}
{"substituent": "H", "molecule": "CCCC(C)C", "product": "[CH2]CC + C[CH]C", "bond_dissociation_enthalpy_kj_per_mol": 364}
{"substituent": "benzyl", "molecule": "CCCC(C)(C)Cc1ccccc1", "product": "[CH2]CC + C[C](C)Cc1ccccc1", "bond_dissociation_enthalpy_kj_per_mol": 358}
{"substituent": "trifluoromethyl", "molecule": "CCCC(C)(C)C(F)(F)F", "product": "[CH2]CC + C[C](C)C(F)(F)F", "bond_dissociation_enthalpy_kj_per_mol": 365}
{"substituent": "hydroxy", "molecule": "CCCC(C)(C)O", "product": "[CH2]CC + C[C](C)O", "bond_dissociation_enthalpy_kj_per_mol": 355}
{"substituent": "cyano", "molecule": "CCCC(C)(C)C#N", "product": "[CH2]CC + C[C](C)C#N", "bond_dissociation_enthalpy_kj_per_mol": 332}
{"substituent": "bromo", "molecule": "CCCC(C)(C)Br", "product": "[CH2]CC + C[C](C)Br", "bond_dissociation_enthalpy_kj_per_mol": 366}
{"substituent": "chloro", "molecule": "CCCC(C)(C)Cl", "product": "[CH2]CC + C[C](C)Cl", "bond_dissociation_enthalpy_kj_per_mol": 363}
{"substituent": "acetamido", "molecule": "CCCC(C)(C)NC(C)=O", "product": "[CH2]CC + C[C](C)NC(C)=O", "bond_dissociation_enthalpy_kj_per_mol": 351}
{"substituent": "vinyl", "molecule": "C=CC(C)(C)CCC", "product": "C=C[C](C)C + [CH2]CC", "bond_dissociation_enthalpy_kj_per_mol": 301}
{"substituent": "carbamoyl", "molecule": "CCCC(C)(C)C(N)=O", "product": "[CH2]CC + C[C](C)C(N)=O", "bond_dissociation_enthalpy_kj_per_mol": 335}

{"substituent": "4-(trifluoromethyl)phenyl", "molecule": "O=C(NCF)Nc1ccc(C(F)(F)F)cc1", "product": "O=[C]Nc1ccc(C(F)(F)F)cc1 + [NH]CF", "bond_dissociation_enthalpy_kj_per_mol": 393}
{"substituent": "H", "molecule": "NC(=O)NCF", "product": "N[C]=O + [NH]CF", "bond_dissociation_enthalpy_kj_per_mol": 394}
{"substituent": "benzyl", "molecule": "O=C(NCF)NCc1ccccc1", "product": "O=[C]NCc1ccccc1 + [NH]CF", "bond_dissociation_enthalpy_kj_per_mol": 394}
{"substituent": "methoxycarbonyl", "molecule": "COC(=O)NC(=O)NCF", "product": "COC(=O)N[C]=O + [NH]CF", "bond_dissociation_enthalpy_kj_per_mol": 424}
{"substituent": "cyano", "molecule": "N#CNC(=O)NCF", "product": "N#CN[C]=O + [NH]CF", "bond_dissociation_enthalpy_kj_per_mol": 420}
{"substituent": "aminomethyl", "molecule": "NCNC(=O)NCF", "product": "NCN[C]=O + [NH]CF", "bond_dissociation_enthalpy_kj_per_mol": 393}
{"substituent": "fluoromethyl", "molecule": "O=C(NCF)NCF", "product": "O=[C]NCF + [NH]CF", "bond_dissociation_enthalpy_kj_per_mol": 399}
{"substituent": "4-chlorophenyl", "molecule": "O=C(NCF)Nc1ccc(Cl)cc1", "product": "O=[C]Nc1ccc(Cl)cc1 + [NH]CF", "bond_dissociation_enthalpy_kj_per_mol": 392}
{"substituent": "chloromethyl", "molecule": "O=C(NCF)NCCl", "product": "O=[C]NCCl + [NH]CF", "bond_dissociation_enthalpy_kj_per_mol": 401}
{"substituent": "allyl", "molecule": "C=CCNC(=O)NCF", "product": "C=CCN[C]=O + [NH]CF", "bond_dissociation_enthalpy_kj_per_mol": 394}
{"substituent": "propargyl", "molecule": "C#CCNC(=O)NCF", "product": "C#CCN[C]=O + [NH]CF", "bond_dissociation_enthalpy_kj_per_mol": 394}
{"substituent": "amino", "molecule": "NNC(=O)NCF", "product": "NN[C]=O + [NH]CF", "bond_dissociation_enthalpy_kj_per_mol": 398}